Electron affinities of radicals (calculated, isolated molecules, 298.15 K, from a machine-learned potential, ±0.5 kcal/mol)

radical                            anion                               electron affinity (kcal/mol)
O=C([CH]Cl)c1cccc(C2CC2)c1         O=C([CH-]Cl)c1cccc(C2CC2)c1         52.9
O=C([CH]Cl)c1cccc(CO)c1            O=C([CH-]Cl)c1cccc(CO)c1            55.3
[O]Cc1cccc(C(=O)CCl)c1             O=C(CCl)c1cccc(C[O-])c1             60.1
O=C([CH]Cl)c1cccc(Cl)c1            O=C([CH-]Cl)c1cccc(Cl)c1            57.2
O=C([CH]Cl)c1cccc(S)c1             O=C([CH-]Cl)c1cccc(S)c1             56.2
O=C(CCl)c1cccc([S])c1              O=C(CCl)c1cccc([S-])c1              65.3
O=C([CH]Cl)c1cccc([N+](=O)[O-])c1  O=C([CH-]Cl)c1cccc([N+](=O)[O-])c1  62.4
O=C([CH]Cl)c1ccccc1                O=C([CH-]Cl)c1ccccc1                52.6
O=C([CH]F)c1cccc(-c2ccccc2)c1      O=C([CH-]F)c1cccc(-c2ccccc2)c1      49.1
O=C([CH]F)c1cccc(C(F)(F)F)c1       O=C([CH-]F)c1cccc(C(F)(F)F)c1       54.3
O=C([CH]F)c1cccc(C2CC2)c1          O=C([CH-]F)c1cccc(C2CC2)c1          46.9
O=C([CH]F)c1cccc(CO)c1             O=C([CH-]F)c1cccc(CO)c1             50.1
[O]Cc1cccc(C(=O)CF)c1              O=C(CF)c1cccc(C[O-])c1              60.2
O=C([CH]O)c1cccc(-c2ccccc2)c1      O=C([CH-]O)c1cccc(-c2ccccc2)c1      42.3
[O]CC(=O)c1cccc(-c2ccccc2)c1       O=C(C[O-])c1cccc(-c2ccccc2)c1       59.3
O=C([CH]O)c1cccc(Br)c1             O=C([CH-]O)c1cccc(Br)c1             45.7
[O]CC(=O)c1cccc(Br)c1              O=C(C[O-])c1cccc(Br)c1              62.2